## Effects of one substituent, computed (gas phase, 298.15 K, ±0.6 kcal/mol)

### Addition of hydrogen cyanide to the carbonyl group with C#N

substituent: molecule | product | reaction enthalpy (kcal/mol)
- dimethoxyphosphoryloxy: COP(=O)(OC)OCC(=O)CBr | COP(=O)(OC)OCC(O)(C#N)CBr | -15.3
- dimethylamino: CN(C)CC(=O)CBr | CN(C)CC(O)(C#N)CBr | -13.7
- methoxy: COCC(=O)CBr | COCC(O)(C#N)CBr | -13.2
- nitrosooxy: O=NOCC(=O)CBr | N#CC(O)(CBr)CON=O | -12.9
- 2-thienyl: O=C(CBr)Cc1cccs1 | N#CC(O)(CBr)Cc1cccs1 | -12.7
- mercapto: O=C(CS)CBr | N#CC(O)(CS)CBr | -12.6
- cyclopropyl: O=C(CBr)CC1CC1 | N#CC(O)(CBr)CC1CC1 | -12.6
- methylthio: CSCC(=O)CBr | CSCC(O)(C#N)CBr | -11.9
- cyano: N#CCC(=O)CBr | N#CCC(O)(C#N)CBr | -11.6
- ethyl: CCCC(=O)CBr | CCCC(O)(C#N)CBr | -11.4
- trifluoromethyl: O=C(CBr)CC(F)(F)F | N#CC(O)(CBr)CC(F)(F)F | -11.1
- hydroxymethyl: O=C(CBr)CCO | N#CC(O)(CBr)CCO | -9.6

### Bond dissociation enthalpy

substituent: molecule | product | bond dissociation enthalpy (kcal/mol)
- vinyl: C=CCNCC1CC1 | [CH2]C=C + [NH]CC1CC1 | 68.1
- formyl: O=CCNCC1CC1 | [CH2]C=O + [NH]CC1CC1 | 76.1
- acetamido: CC(=O)NCNCC1CC1 | [CH2]NC(C)=O + [NH]CC1CC1 | 79.1
- methoxycarbonyl: COC(=O)CNCC1CC1 | [CH2]C(=O)OC + [NH]CC1CC1 | 79.6
- cyclopropyl: C1CC1CNCC1CC1 | [CH2]C1CC1 + [NH]CC1CC1 | 80.4
- H: CNCC1CC1 | [CH3] + [NH]CC1CC1 | 81.5
- isopropyl: CC(C)CNCC1CC1 | [CH2]C(C)C + [NH]CC1CC1 | 82.8
- tert-butyl: CC(C)(C)CNCC1CC1 | [CH2]C(C)(C)C + [NH]CC1CC1 | 83.3
- benzyl: c1ccc(CCNCC2CC2)cc1 | [CH2]Cc1ccccc1 + [NH]CC1CC1 | 84.4
- methoxy: COCNCC1CC1 | [CH2]OC + [NH]CC1CC1 | 84.4
- hydroxymethyl: OCCNCC1CC1 | [CH2]CO + [NH]CC1CC1 | 85.1
- chloro: ClCNCC1CC1 | [CH2]Cl + [NH]CC1CC1 | 86.9

- dimethylamino: CN(C)CC(=O)c1cccc(-c2ccccc2)c1 | [CH2]N(C)C + O=[C]c1cccc(-c2ccccc2)c1 | 75.1
- methylthio: CSCC(=O)c1cccc(-c2ccccc2)c1 | [CH2]SC + O=[C]c1cccc(-c2ccccc2)c1 | 76.9
- amino: NCC(=O)c1cccc(-c2ccccc2)c1 | [CH2]N + O=[C]c1cccc(-c2ccccc2)c1 | 77.5
- carboxy: O=C(O)CC(=O)c1cccc(-c2ccccc2)c1 | [CH2]C(=O)O + O=[C]c1cccc(-c2ccccc2)c1 | 78.8
- chloro: O=C(CCl)c1cccc(-c2ccccc2)c1 | O=[C]c1cccc(-c2ccccc2)c1 + [CH2]Cl | 79.7
- nitro: O=C(C[N+](=O)[O-])c1cccc(-c2ccccc2)c1 | O=[C]c1cccc(-c2ccccc2)c1 + [CH2][N+](=O)[O-] | 80.5
- cyclopropyl: O=C(CC1CC1)c1cccc(-c2ccccc2)c1 | O=[C]c1cccc(-c2ccccc2)c1 + [CH2]C1CC1 | 80.8
- bromo: O=C(CBr)c1cccc(-c2ccccc2)c1 | O=[C]c1cccc(-c2ccccc2)c1 + [CH2]Br | 81.7
- fluoro: O=C(CF)c1cccc(-c2ccccc2)c1 | O=[C]c1cccc(-c2ccccc2)c1 + [CH2]F | 81.9
- isopropyl: CC(C)CC(=O)c1cccc(-c2ccccc2)c1 | [CH2]C(C)C + O=[C]c1cccc(-c2ccccc2)c1 | 84.6
- aminomethyl: NCCC(=O)c1cccc(-c2ccccc2)c1 | [CH2]CN + O=[C]c1cccc(-c2ccccc2)c1 | 86.0
- hydroxymethyl: O=C(CCO)c1cccc(-c2ccccc2)c1 | O=[C]c1cccc(-c2ccccc2)c1 + [CH2]CO | 86.9